Computed positions (Å), relaxed positions (Å), forces (eV/Å, ±0.009) and work on the way back, half of force times distance (eV), distorted molecules. Atoms in the order of the SMILES, hydrogens last

## COC(=O)[C@H]1C[C@H]1[Si](C)(C)C

{"atoms": ["C", "O", "C", "O", "C", "C", "C", "Si", "C", "C", "C", "H", "H", "H", "H", "H", "H", "H", "H", "H", "H", "H", "H", "H", "H", "H", "H"],
 "positions": [[-3.59, 1.59, -0.29], [-2.83, 1.32, 0.77], [-1.89, 0.18, 0.37], [-1.72, -0.08, -0.83], [-1.19, -0.2, 1.69], [-0.33, -1.7, 1.44], [0.45, -0.47, 1.42], [1.32, -0.3, -0.2], [3.21, -0.25, 0.22], [1.04, 1.32, -1.02], [1.0, -1.63, -1.46], [-3.05, 2.06, -1.05], [-4.08, 0.87, -0.6], [-4.22, 2.41, 0.01], [-1.33, 0.21, 2.54], [-0.64, -2.13, 2.54], [-0.8, -2.3, 0.74], [0.9, -0.16, 1.98], [3.39, 0.5, 0.88], [3.61, -1.09, 0.67], [3.94, 0.05, -0.68], [1.78, 1.72, -1.94], [-0.04, 1.42, -1.45], [1.19, 2.21, -0.42], [-0.13, -1.73, -1.89], [1.17, -2.62, -1.13], [1.67, -1.49, -2.49]],
 "relaxed_positions": [[-3.57, 1.63, -0.31], [-2.72, 1.18, 0.75], [-1.85, 0.23, 0.4], [-1.77, -0.23, -0.71], [-1.01, -0.18, 1.55], [-0.47, -1.58, 1.56], [0.48, -0.44, 1.31], [1.42, -0.21, -0.3], [3.22, -0.25, 0.19], [1.05, 1.45, -1.07], [1.09, -1.6, -1.5], [-2.97, 2.06, -1.11], [-4.15, 0.8, -0.71], [-4.21, 2.38, 0.13], [-1.28, 0.27, 2.49], [-0.45, -2.09, 2.51], [-0.74, -2.19, 0.71], [1.06, -0.17, 2.18], [3.46, 0.55, 0.89], [3.48, -1.2, 0.68], [3.87, -0.14, -0.68], [1.72, 1.64, -1.91], [0.03, 1.5, -1.44], [1.19, 2.26, -0.35], [0.05, -1.61, -1.82], [1.33, -2.57, -1.05], [1.72, -1.48, -2.38]],
 "forces": [[1.88, 8.44, 1.27], [4.1, -4.35, 1.75], [-0.1, 2.96, 0.3], [-0.67, -0.05, 4.29], [3.92, -4.39, -10.09], [-2.91, 1.58, 7.82], [-16.61, -9.6, -20.04], [2.04, 0.85, -1.67], [-0.2, -0.21, -4.26], [-0.46, 2.68, -3.57], [-1.61, 0.18, -3.98], [1.11, 0.21, -1.63], [-4.87, -7.01, -3.16], [-0.91, 0.15, 0.32], [-1.46, 2.21, 5.25], [1.51, 0.48, -2.61], [-0.05, -0.57, -2.06], [14.59, 9.23, 19.51], [0.31, 2.62, 2.25], [0.67, -1.88, 0.64], [-1.96, -0.87, 1.63], [-1.73, -1.89, 2.03], [2.0, -0.2, 0.73], [-0.26, -0.04, 0.84], [2.53, 0.75, 1.15], [0.6, -1.11, 0.51], [-1.49, -0.15, 2.78]],
 "work": [[0.17], [0.51], [0.08], [0.28], [1.02], [0.77], [0.71], [0.22], [0.06], [0.26], [0.01], [0.09], [0.59], [0.01], [-0.1], [0.19], [0.0], [3.07], [0.09], [0.06], [0.15], [0.16], [0.07], [0.03], [0.31], [0.04], [0.11]]}

Sum of the work: 8.97 eV. Energy above the relaxed shape: 8.26 eV

## CC#Cc1ccc(CC)o1

{"atoms": ["C", "C", "C", "C", "C", "C", "C", "C", "C", "O", "H", "H", "H", "H", "H", "H", "H", "H", "H", "H"],
 "positions": [[-0.74, -0.47, 4.75], [-0.41, -0.34, 3.38], [0.01, -0.3, 2.13], [0.24, 0.21, 0.78], [1.5, 0.71, 0.29], [1.1, 0.54, -0.98], [0.0, 0.13, -1.43], [-0.87, -0.38, -2.46], [-0.13, 0.04, -3.69], [-0.61, -0.32, -0.15], [-0.1, 0.11, 5.35], [-0.51, -1.53, 5.07], [-1.68, -0.22, 4.96], [2.15, 0.98, 0.82], [1.99, 0.99, -1.91], [-1.11, -1.3, -2.32], [-1.71, 0.5, -2.3], [0.79, -0.53, -3.99], [-0.7, -0.22, -4.62], [-0.12, 1.3, -3.87]],
 "relaxed_positions": [[-0.65, -0.54, 4.78], [-0.28, -0.3, 3.39], [0.02, -0.11, 2.23], [0.37, 0.12, 0.88], [1.48, 0.63, 0.29], [1.24, 0.6, -1.11], [0.0, 0.07, -1.28], [-0.83, -0.23, -2.48], [-0.13, 0.15, -3.78], [-0.55, -0.23, -0.08], [-0.09, 0.13, 5.44], [-0.44, -1.56, 5.07], [-1.71, -0.35, 4.93], [2.35, 0.99, 0.81], [1.9, 0.93, -1.9], [-1.07, -1.3, -2.48], [-1.78, 0.3, -2.39], [0.81, -0.39, -3.88], [-0.75, -0.1, -4.63], [0.09, 1.21, -3.81]],
 "forces": [[3.5, -3.16, 0.31], [2.69, 0.56, -8.48], [-2.64, 1.1, 5.85], [1.41, -2.43, 3.17], [-14.39, -5.44, -3.83], [11.16, 5.54, -8.34], [-5.26, -4.6, 3.84], [1.14, 10.79, -1.17], [-0.64, 1.61, -4.99], [0.79, 2.09, 0.27], [0.92, 1.0, 0.72], [-0.58, 0.85, -0.2], [-4.09, 0.82, 0.8], [9.53, 4.04, 6.74], [-2.7, -1.44, 2.44], [-1.85, -5.97, 0.69], [0.92, -2.96, -0.79], [-0.31, 1.14, 1.23], [-0.23, 0.14, 0.67], [0.64, -3.68, 1.06]],
 "work": [[0.27], [0.14], [0.38], [0.36], [0.36], [1.49], [0.43], [0.84], [0.31], [0.13], [0.05], [-0.03], [0.0], [0.94], [0.18], [-0.09], [0.3], [0.14], [0.01], [0.26]]}

Sum of the work: 6.47 eV. Energy above the relaxed shape: 6.74 eV

## CS(=O)(=O)[C@H](N)C(=O)NCN

{"atoms": ["C", "S", "O", "O", "C", "N", "C", "O", "N", "C", "N", "H", "H", "H", "H", "H", "H", "H", "H", "H", "H", "H"],
 "positions": [[-0.65, 2.71, 0.8], [0.73, 2.03, 0.43], [1.2, 1.98, -1.0], [1.99, 2.67, 1.12], [0.68, 0.18, 1.02], [2.16, -0.39, 0.84], [-0.27, -0.65, 0.3], [-1.43, -0.01, 0.15], [0.09, -1.72, -0.2], [-1.09, -2.4, -1.06], [-1.38, -1.76, -2.22], [-0.4, 3.76, 0.46], [-1.44, 2.27, 0.1], [-0.84, 2.97, 1.76], [0.32, 0.24, 2.12], [2.52, -0.28, 0.11], [2.54, 0.11, 1.62], [1.01, -2.03, 0.1], [-1.91, -2.52, -0.28], [-0.66, -3.74, -0.93], [-0.66, -1.68, -2.75], [-1.95, -1.18, -2.06]],
 "relaxed_positions": [[-0.66, 2.76, 0.72], [0.87, 1.93, 0.42], [1.09, 1.83, -0.99], [1.87, 2.54, 1.25], [0.72, 0.22, 1.03], [2.01, -0.4, 0.88], [-0.39, -0.52, 0.3], [-1.52, -0.04, 0.22], [-0.05, -1.7, -0.22], [-1.03, -2.5, -0.95], [-1.45, -1.97, -2.22], [-0.49, 3.78, 0.4], [-1.44, 2.28, 0.16], [-0.86, 2.73, 1.79], [0.45, 0.29, 2.08], [2.39, -0.2, -0.04], [2.66, -0.01, 1.55], [0.89, -2.03, -0.05], [-1.92, -2.6, -0.33], [-0.59, -3.49, -1.1], [-0.65, -1.82, -2.83], [-1.89, -1.07, -2.08]],
 "forces": [[-4.34, 3.85, -3.98], [13.02, -2.98, -2.37], [-3.27, -0.19, 2.24], [-4.91, -1.81, -0.12], [2.96, 0.68, 1.19], [-10.66, -1.32, 16.73], [-5.28, 7.83, 0.58], [2.74, -2.71, 0.25], [-0.46, -4.59, -2.51], [2.36, -5.38, 4.6], [3.64, -11.46, 2.18], [-0.49, -0.84, -0.32], [0.78, 0.6, 1.51], [-0.75, -0.53, 3.15], [1.31, -0.21, -1.66], [6.79, 2.97, -14.58], [1.31, -0.13, -0.35], [-0.45, -0.41, -0.59], [0.77, 0.89, -1.53], [-1.05, 3.89, -1.35], [5.33, 1.35, -4.76], [-9.33, 10.5, 1.68]],
 "work": [[0.28], [1.07], [0.21], [0.4], [0.08], [1.14], [0.83], [-0.07], [0.01], [0.59], [1.08], [0.02], [0.05], [0.12], [0.11], [0.77], [0.1], [0.07], [0.0], [0.56], [0.12], [0.28]]}

Sum of the work: 7.82 eV. Energy above the relaxed shape: 7.98 eV

## CC(=O)O[C@H]1CC[C@@H]([S@](C)=O)C1

{"atoms": ["C", "C", "O", "O", "C", "C", "C", "C", "S", "C", "O", "C", "H", "H", "H", "H", "H", "H", "H", "H", "H", "H", "H", "H", "H", "H"],
 "positions": [[0.69, 1.56, -2.8], [0.5, 0.21, -2.25], [-0.13, -0.68, -2.84], [1.28, 0.11, -1.18], [1.05, -1.19, -0.39], [1.89, -1.03, 0.72], [1.28, -0.01, 1.64], [-0.21, -0.36, 1.43], [-1.19, 1.15, 1.42], [-2.82, 0.5, 1.47], [-1.0, 1.79, -0.02], [-0.35, -1.19, 0.15], [1.74, 1.92, -2.89], [0.08, 2.21, -2.21], [0.21, 1.64, -3.8], [1.15, -2.01, -1.17], [1.97, -2.08, 1.19], [2.97, -0.87, 0.44], [1.59, -0.1, 2.64], [1.49, 0.95, 1.34], [-0.69, -0.97, 2.29], [-3.01, -0.24, 0.61], [-2.96, -0.01, 2.38], [-3.52, 1.38, 1.31], [-0.66, -2.2, 0.36], [-1.03, -0.78, -0.51]],
 "relaxed_positions": [[0.67, 1.61, -2.83], [0.52, 0.22, -2.29], [-0.16, -0.65, -2.78], [1.23, 0.06, -1.16], [1.01, -1.16, -0.44], [1.93, -1.08, 0.76], [1.24, -0.05, 1.66], [-0.26, -0.35, 1.48], [-1.19, 1.2, 1.43], [-2.84, 0.49, 1.47], [-1.02, 1.78, 0.07], [-0.39, -1.16, 0.18], [1.72, 1.9, -2.84], [0.13, 2.28, -2.15], [0.25, 1.67, -3.82], [1.18, -2.0, -1.1], [1.96, -2.06, 1.25], [2.95, -0.8, 0.48], [1.56, -0.1, 2.7], [1.46, 0.95, 1.28], [-0.65, -0.9, 2.34], [-2.95, -0.2, 0.63], [-2.99, -0.02, 2.42], [-3.54, 1.31, 1.37], [-0.68, -2.19, 0.4], [-1.12, -0.75, -0.51]],
 "forces": [[-0.31, 1.11, -2.3], [0.19, -0.91, -2.77], [0.94, 1.23, 2.09], [-0.87, -2.3, 1.49], [-2.02, 0.32, -5.22], [5.26, -2.77, 2.34], [-1.34, -2.19, -0.48], [-1.91, -0.67, 1.88], [1.02, 1.9, -3.19], [-1.51, 0.27, -2.86], [-0.52, -1.43, 3.13], [1.21, -0.12, 1.24], [-1.01, -0.51, 0.51], [0.02, 0.75, 0.82], [0.55, -0.39, 0.63], [0.48, 0.97, 1.37], [-0.44, 1.52, -0.11], [-1.17, 0.33, 0.27], [0.33, -0.28, 1.41], [0.31, 2.19, -0.94], [1.07, 1.04, -0.9], [0.46, 1.09, 1.08], [-0.37, -0.41, 1.31], [0.99, -1.26, 0.47], [-0.02, -0.28, 0.16], [-1.34, 0.82, -1.43]],
 "work": [[0.07], [0.05], [0.07], [0.09], [0.18], [0.22], [0.07], [0.09], [0.03], [0.01], [0.15], [-0.01], [0.03], [0.05], [0.0], [0.06], [0.01], [0.03], [0.04], [0.02], [0.04], [0.05], [0.03], [0.05], [0.0], [0.07]]}

Sum of the work: 1.50 eV. Energy above the relaxed shape: 1.56 eV

## CC#CC=C=CS

{"atoms": ["C", "C", "C", "C", "C", "C", "S", "H", "H", "H", "H", "H", "H"],
 "positions": [[1.81, 2.44, -0.85], [1.24, 1.05, -0.29], [0.86, 0.13, 0.07], [0.39, -1.12, 0.58], [-0.79, -1.62, 0.29], [-1.97, -2.12, 0.03], [-3.45, -1.82, 0.94], [2.41, 2.28, -1.74], [2.43, 2.93, -0.1], [0.99, 3.12, -1.11], [1.05, -1.67, 1.24], [-2.12, -2.78, -0.82], [-2.91, -0.95, 1.81]],
 "relaxed_positions": [[1.81, 2.44, -0.85], [1.3, 1.18, -0.34], [0.86, 0.13, 0.07], [0.39, -1.12, 0.58], [-0.79, -1.62, 0.29], [-1.97, -2.12, 0.03], [-3.45, -1.82, 0.94], [2.41, 2.28, -1.74], [2.43, 2.93, -0.1], [0.99, 3.12, -1.11], [1.05, -1.67, 1.24], [-2.12, -2.78, -0.82], [-2.91, -0.95, 1.81]],
 "forces": [[-0.98, -2.37, 0.95], [9.21, 22.31, -8.79], [-7.89, -19.12, 7.52], [-0.2, -0.25, 0.05], [0.16, 0.06, 0.05], [-0.01, -0.01, -0.01], [0.0, 0.01, 0.01], [-0.09, -0.2, 0.08], [-0.1, -0.21, 0.08], [-0.07, -0.21, 0.09], [-0.04, 0.0, -0.01], [0.0, 0.0, 0.0], [0.0, -0.01, 0.0]],
 "work": [[0.0], [1.95], [0.0], [0.0], [0.0], [0.0], [0.0], [0.0], [0.0], [0.0], [0.0], [0.0], [0.0]]}

Sum of the work: 1.95 eV. Energy above the relaxed shape: 1.68 eV